Acidities, computed (gas phase, 298.15 K, from a machine-learned potential, ±0.5 kcal/mol):

O=C1NC(c2ccco2)C1[SiH3]

| ion formed | atom | deprotonation enthalpy (kcal/mol) |
| --- | --- | --- |
| O=C1[N-]C(c2ccco2)C1[SiH3] | N | 348.2 |
| O=C1NC(c2ccco2)[C-]1[SiH3] | C | 357.3 |

O=C1NC(c2cccs2)C1OC(F)(F)F

| ion formed | atom | deprotonation enthalpy (kcal/mol) |
| --- | --- | --- |
| O=C1[N-]C(c2cccs2)C1OC(F)(F)F | N | 340.0 |
| O=C1NC(c2cccs2)[C-]1OC(F)(F)F | C | 358.0 |

O=C1NC(c2cccs2)C1c1ccc(F)cc1

| ion formed | atom | deprotonation enthalpy (kcal/mol) |
| --- | --- | --- |
| O=C1[N-]C(c2cccs2)C1c1ccc(F)cc1 | N | 345.7 |
| O=C1NC(c2cccs2)[C-]1c1ccc(F)cc1 | C | 349.2 |

O=C1NCC1B(O)O

| ion formed | atom | deprotonation enthalpy (kcal/mol) |
| --- | --- | --- |
| O=C1[N-]CC1B(O)O | N | 351.9 |
| O=C1NCC1B([O-])O | O | 352.0 |
| O=C1NC[C-]1B(O)O | C | 355.8 |

O=C1NCC1Br

| ion formed | atom | deprotonation enthalpy (kcal/mol) |
| --- | --- | --- |
| O=C1[N-]CC1Br | N | 347.0 |
| O=C1NC[C-]1Br | C | 363.5 |

O=C1NCC1C(F)F

| ion formed | atom | deprotonation enthalpy (kcal/mol) |
| --- | --- | --- |
| O=C1[N-]CC1C(F)F | N | 350.4 |
| O=C1NC[C-]1C(F)F | C | 359.1 |

O=C1NCC1C1CO1

| ion formed | atom | deprotonation enthalpy (kcal/mol) |
| --- | --- | --- |
| O=C1[N-]CC1C1CO1 | N | 354.6 |
| O=C1NC[C-]1C1CO1 | C | 366.2 |

O=C1NCC1CCl

| ion formed | atom | deprotonation enthalpy (kcal/mol) |
| --- | --- | --- |
| O=C1[N-]CC1CCl | N | 351.5 |

O=C1NCC1CO

| ion formed | atom | deprotonation enthalpy (kcal/mol) |
| --- | --- | --- |
| O=C1[N-]CC1CO | N | 351.5 |
| O=C1NC[C-]1CO | C | 368.0 |
| O=C1NCC1C[O-] | O | 368.3 |

O=C1NCC1Oc1ccccc1

| ion formed | atom | deprotonation enthalpy (kcal/mol) |
| --- | --- | --- |
| O=C1[N-]CC1Oc1ccccc1 | N | 348.9 |
| O=C1NC[C-]1Oc1ccccc1 | C | 368.0 |

O=C1NCC1S

| ion formed | atom | deprotonation enthalpy (kcal/mol) |
| --- | --- | --- |
| O=C1NCC1[S-] | S | 344.0 |
| O=C1[N-]CC1S | N | 350.8 |
| O=C1NC[C-]1S | C | 361.8 |

O=C1NCC1[N+](=O)[O-]

| ion formed | atom | deprotonation enthalpy (kcal/mol) |
| --- | --- | --- |
| O=C1NC[C-]1[N+](=O)[O-] | C | 338.9 |
| O=C1[N-]CC1[N+](=O)[O-] | N | 340.4 |